Vibrations (calculated, gas phase, harmonic):

**CO[C@H](CO/C(=C/S(=O)(=O)Nc1ncsn1)c1nnsn1)SC, C9H12N6O4S4**

Harmonic vibrations (cm^-1): 14, 21, 28, 45, 49, 52, 63, 74, 79, 100, 115, 137, 150, 160, 174, 206, 208, 228, 251, 253, 277, 302, 313, 331, 344, 404, 447, 461, 468, 490, 506, 538, 553, 570, 602, 619, 638, 647, 666, 718, 737, 749, 766, 783, 787, 814, 850, 856, 871, 877, 880, 903, 938, 972, 977, 984, 1031, 1038, 1072, 1106, 1167, 1184, 1191, 1198, 1219, 1234, 1240, 1258, 1271, 1295, 1318, 1351, 1360, 1377, 1400, 1407, 1435, 1476, 1483, 1490, 1493, 1497, 1505, 1513, 1517, 1563, 1680, 3013, 3015, 3048, 3086, 3094, 3140, 3146, 3150, 3156, 3233, 3251, 3581
Zero-point energy: 150.6 kcal/mol
Entropy at 298.15 K (vibrations below 60 cm^-1 counted as 60): 685.1 J/(mol K)
Rotational constants (GHz): 0.246, 0.168, 0.127

**CO[C@H](CO/C(=C\S(=O)(=O)Nc1ncsn1)c1nnsn1)SC, C9H12N6O4S4**

Harmonic vibrations (cm^-1): 21, 22, 35, 39, 50, 53, 63, 74, 99, 103, 123, 128, 136, 154, 171, 175, 203, 228, 250, 270, 270, 280, 297, 329, 344, 373, 402, 471, 490, 502, 530, 545, 560, 571, 623, 644, 664, 699, 718, 742, 754, 770, 778, 798, 829, 831, 854, 856, 864, 882, 886, 889, 946, 970, 976, 991, 1034, 1039, 1070, 1106, 1117, 1164, 1186, 1193, 1209, 1226, 1251, 1264, 1295, 1302, 1311, 1338, 1355, 1369, 1409, 1431, 1435, 1478, 1481, 1489, 1492, 1495, 1506, 1516, 1529, 1566, 1670, 3027, 3030, 3056, 3062, 3104, 3127, 3152, 3155, 3159, 3227, 3233, 3356
Zero-point energy: 150.6 kcal/mol
Entropy at 298.15 K (vibrations below 60 cm^-1 counted as 60): 686.1 J/(mol K)
Rotational constants (GHz): 0.191, 0.176, 0.122

**CO[C@H](COC(=O)c1cnnnc1)C(=O)c1nnc[nH]1, C10H10N6O4**

Harmonic vibrations (cm^-1): 16, 28, 37, 58, 74, 88, 109, 124, 139, 155, 164, 187, 222, 228, 299, 308, 343, 358, 360, 388, 438, 475, 501, 527, 611, 670, 671, 693, 724, 755, 764, 777, 782, 847, 867, 935, 943, 962, 977, 994, 1000, 1025, 1045, 1059, 1065, 1086, 1092, 1101, 1124, 1168, 1181, 1187, 1188, 1239, 1249, 1283, 1314, 1346, 1360, 1380, 1388, 1400, 1427, 1443, 1484, 1498, 1503, 1508, 1517, 1559, 1582, 1625, 1750, 1805, 3016, 3031, 3084, 3100, 3156, 3169, 3210, 3212, 3283, 3651
Zero-point energy: 136.5 kcal/mol
Entropy at 298.15 K (vibrations below 60 cm^-1 counted as 60): 573.2 J/(mol K)
Rotational constants (GHz): 0.618, 0.259, 0.209

**CO[C@H](CO[C@H]1CCNC1)[Si@@](C)(C[Si](C)(C)C)C1CCCC1, C17H37NO2Si2**

Harmonic vibrations (cm^-1): 15, 18, 26, 29, 41, 46, 51, 60, 73, 74, 88, 110, 119, 128, 149, 153, 160, 166, 170, 176, 180, 184, 202, 203, 207, 223, 231, 236, 260, 269, 287, 306, 332, 376, 394, 420, 437, 504, 518, 572, 588, 609, 648, 654, 674, 688, 700, 700, 718, 750, 754, 761, 778, 798, 809, 815, 828, 837, 858, 860, 861, 867, 878, 881, 892, 912, 924, 933, 942, 953, 958, 966, 996, 1012, 1027, 1034, 1047, 1055, 1066, 1076, 1088, 1103, 1116, 1128, 1134, 1148, 1183, 1191, 1195, 1222, 1236, 1243, 1250, 1255, 1259, 1276, 1286, 1287, 1288, 1294, 1294, 1301, 1321, 1329, 1333, 1333, 1336, 1349, 1357, 1359, 1374, 1382, 1399, 1430, 1457, 1458, 1460, 1465, 1468, 1471, 1471, 1473, 1474, 1478, 1483, 1488, 1489, 1492, 1494, 1497, 1504, 1515, 1516, 1520, 2968, 2971, 2999, 3001, 3003, 3013, 3023, 3023, 3025, 3026, 3027, 3029, 3032, 3043, 3044, 3048, 3050, 3052, 3065, 3083, 3087, 3093, 3099, 3104, 3105, 3106, 3106, 3107, 3108, 3108, 3112, 3114, 3120, 3124, 3129, 3130, 3507
Zero-point energy: 327.1 kcal/mol
Entropy at 298.15 K (vibrations below 60 cm^-1 counted as 60): 793.2 J/(mol K)
Rotational constants (GHz): 0.316, 0.128, 0.104

**CO[C@H](COc1oc(CC=O)c(NC(C)=O)c1Cl)NN, C11H16ClN3O5**

Harmonic vibrations (cm^-1): 26, 35, 41, 53, 68, 74, 82, 89, 97, 114, 127, 141, 174, 175, 179, 204, 233, 247, 278, 290, 307, 320, 329, 356, 382, 394, 450, 463, 477, 553, 565, 569, 610, 623, 653, 668, 703, 714, 766, 776, 813, 843, 895, 941, 961, 982, 1004, 1017, 1033, 1054, 1058, 1060, 1123, 1134, 1171, 1176, 1189, 1213, 1217, 1223, 1275, 1285, 1297, 1323, 1331, 1348, 1363, 1397, 1403, 1415, 1419, 1423, 1450, 1479, 1480, 1497, 1504, 1506, 1515, 1522, 1577, 1668, 1683, 1701, 1754, 1784, 2943, 3006, 3025, 3043, 3054, 3068, 3085, 3092, 3130, 3148, 3160, 3166, 3459, 3556, 3564, 3632
Zero-point energy: 177.3 kcal/mol
Entropy at 298.15 K (vibrations below 60 cm^-1 counted as 60): 648.0 J/(mol K)
Rotational constants (GHz): 0.549, 0.178, 0.170

**CO[C@](C[Si](C)(C)C)(c1ccccc1)[C@H](CCO)[C@H](N)O, C16H29NO3Si**

Harmonic vibrations (cm^-1): 28, 41, 61, 62, 79, 86, 98, 126, 130, 150, 153, 159, 163, 166, 179, 188, 194, 202, 212, 221, 232, 250, 261, 264, 268, 296, 299, 312, 333, 345, 371, 395, 420, 447, 496, 500, 512, 586, 601, 626, 635, 657, 678, 692, 701, 707, 712, 725, 751, 778, 800, 804, 816, 857, 863, 868, 871, 880, 885, 939, 947, 993, 999, 1006, 1012, 1018, 1048, 1054, 1068, 1092, 1095, 1110, 1117, 1130, 1156, 1169, 1174, 1182, 1199, 1205, 1214, 1235, 1243, 1265, 1288, 1291, 1298, 1302, 1315, 1320, 1322, 1353, 1361, 1371, 1391, 1410, 1421, 1455, 1457, 1459, 1460, 1466, 1469, 1473, 1475, 1477, 1482, 1492, 1506, 1523, 1528, 1535, 1626, 1647, 1676, 3018, 3022, 3026, 3029, 3035, 3037, 3049, 3060, 3080, 3083, 3089, 3096, 3103, 3104, 3107, 3109, 3116, 3117, 3126, 3129, 3181, 3188, 3200, 3206, 3211, 3515, 3599, 3786, 3843
Zero-point energy: 271.3 kcal/mol
Entropy at 298.15 K (vibrations below 60 cm^-1 counted as 60): 698.7 J/(mol K)
Rotational constants (GHz): 0.325, 0.237, 0.192